**Calculated electron affinities of radicals (isolated molecules, 298.15 K, ±0.5 kcal/mol)**

radical,anion,electron affinity (kcal/mol)
CC(=O)OCC([NH])O,CC(=O)OCC([NH-])O,39.0
[CH2]C(=O)OCC(N)O,[CH2-]C(=O)OCC(N)O,53.9
CC(=O)OCC(N)[O],CC(=O)OCC(N)[O-],55.7